## Calculated electron affinities of radicals (gas phase, 298.15 K, machine-learned potential, ±2 kJ/mol)

| radical | anion | electron affinity (kJ/mol) |
| --- | --- | --- |
| [NH]c1cc(-c2ccc(F)cc2)[nH]n1 | [NH-]c1cc(-c2ccc(F)cc2)[nH]n1 | 151 |
| NC1=N[N]C(c2ccc(F)cc2)=C1 | Nc1cc(-c2ccc(F)cc2)[n-]n1 | 242 |
| [NH]c1cc(Br)[nH]n1 | [NH-]c1cc(Br)[nH]n1 | 158 |
| NC1=N[N]C(Br)=C1 | Nc1cc(Br)[n-]n1 | 255 |
| [NH]c1cc(C(F)(F)F)n[nH]1 | [NH-]c1cc(C(F)(F)F)n[nH]1 | 208 |
| NC1=CC(C(F)(F)F)=N[N]1 | Nc1cc(C(F)(F)F)n[n-]1 | 276 |
| [NH]c1cc(CC(=O)O)n[nH]1 | [NH-]c1cc(CC(=O)O)n[nH]1 | 223 |
| Nc1cc([CH]C(=O)O)n[nH]1 | Nc1cc([CH-]C(=O)O)n[nH]1 | 180 |
| Nc1cc(CC([O])=O)n[nH]1 | Nc1cc(CC(=O)[O-])n[nH]1 | 330 |
| NC1=CC(CC(=O)O)=N[N]1 | Nc1cc(CC(=O)O)n[n-]1 | 294 |